A relaxed molecule: calculated positions (Å); atoms in no particular order

atom x y z
C1 0.548 -1.297 -0.568
H2 -1.718 0.266 -2.651
C3 -0.238 -2.120 0.386
H4 0.486 -1.416 2.280
H5 4.604 0.734 -1.382
C6 3.948 0.145 -0.759
H7 2.257 -1.262 0.639
H8 4.335 -0.195 0.194
C9 -0.835 1.945 -0.618
C10 -0.846 2.845 0.439
C11 -2.331 1.392 1.652
C12 -1.596 2.569 1.580
H13 2.333 0.165 -2.110
O14 -1.304 -2.600 0.040
H15 -2.232 -1.022 -1.548
H16 -2.921 1.175 2.531
H17 -0.428 -2.943 2.326
H18 1.241 -2.913 1.733
H19 -0.276 3.761 0.374
H20 -0.253 2.163 -1.505
C21 -0.137 -0.854 -1.832
C22 2.702 -0.161 -1.149
O23 0.417 -0.941 -2.908
H24 -2.882 -0.428 0.651
C25 1.825 -0.948 -0.305
C26 0.302 -2.362 1.772
C27 -2.316 0.491 0.591
C28 -1.510 -0.219 -1.699
H29 -1.608 3.269 2.403
C30 -1.569 0.758 -0.555

Bonds of each atom but hydrogen, with their lengths:
C1: C3 1.485, C21 1.504, C25 1.350
C3: C1 1.485, O14 1.219, C26 1.507
C6: H5 1.080, H8 1.083, C22 1.341
C9: C10 1.388, H20 1.083, C30 1.397
C10: C9 1.388, C12 1.393, H19 1.081
C11: C12 1.390, H16 1.081, C27 1.392
C12: C10 1.393, C11 1.390, H29 1.080
O14: C3 1.219
C21: C1 1.504, O23 1.213, C28 1.519
C22: C6 1.341, H13 1.080, C25 1.449
O23: C21 1.213
C25: C1 1.350, H7 1.085, C22 1.449
C26: C3 1.507, H4 1.089, H17 1.085, H18 1.089
C27: C11 1.392, H24 1.081, C30 1.394
C28: H2 1.088, H15 1.090, C21 1.519, C30 1.506
C30: C9 1.397, C27 1.394, C28 1.506

Double bonds: C1=C25, C3=O14, C6=C22, C21=O23
Aromatic bonds: C9:C10, C9:C30, C10:C12, C11:C12, C11:C27, C27:C30

SMILES: C=C/C=C(/C(C)=O)C(=O)Cc1ccccc1

Atoms in the order of the SMILES: C6, C22, C25, C1, C3, C26, O14, C21, O23, C28, C30, C9, C10, C12, C11, C27